Bonds broken and formed (calculated, isolated molecules, 298.15 K, bond dissociation enthalpies in kcal/mol, ±0.5 kcal/mol)

C=COCC1CC1 + OO (hydrogen peroxide) → C=COCO + OC1CC1 (hydroxycyclopropane); broken C-C in C=COCC1CC1 97.8, O-O in OO (hydrogen peroxide) 50.1; formed C-O in C=COCO 98.0, C-O in OC1CC1 (hydroxycyclopropane) 102.7; ΔH 147.9 - 200.7 = -52.8 kcal/mol

NCCC=NCC=O + C (methane) → CC=NCC=O + CCN (ethylamine); broken C-C in NCCC=NCC=O 92.7, C-H in C (methane) 104.7; formed C-C in CC=NCC=O 92.0, C-H in CCN (ethylamine) 101.7; ΔH 197.4 - 193.7 = 3.7 kcal/mol

CCCC(C)(C)Cl + OO (hydrogen peroxide) → CCCC(C)(Cl)CO + O (water); broken C-H in CCCC(C)(C)Cl 101.6, O-O in OO (hydrogen peroxide) 50.1; formed C-O in CCCC(C)(Cl)CO 95.5, H-O in O (water) 118.6; ΔH 151.7 - 214.1 = -62.4 kcal/mol